Isomers of C7H15NO3 (computed, gas phase, 298.15 K, ±2 kJ/mol)

isomer: ΔH relative to the lowest isomer listed (kJ/mol)
- CC(C)CNC(=O)OCCO: 0.0
- COCNC(=O)OCC(C)C: 30.3